Calculated geometry and vibrations (gas phase, Å, at the energy minimum)

C=C[C@H](CC(C)=O)S/C=C/N(C)C, C10H17NOS

Frequencies (harmonic, cm-1): 28, 38, 50, 66, 97, 122, 141, 147, 156, 176, 211, 221, 245, 265, 284, 321, 347, 393, 420, 460, 497, 516, 530, 564, 649, 777, 784, 804, 842, 856, 906, 933, 945, 976, 1007, 1025, 1025, 1072, 1088, 1119, 1130, 1149, 1172, 1189, 1222, 1227, 1263, 1307, 1315, 1332, 1352, 1374, 1392, 1393, 1450, 1455, 1472, 1474, 1476, 1489, 1493, 1498, 1515, 1529, 1659, 1682, 1768, 2985, 2992, 3040, 3041, 3047, 3088, 3089, 3112, 3114, 3134, 3136, 3150, 3162, 3163, 3168, 3194, 3243
Zero-point energy: 159.7 kcal/mol
Entropy at 298.15 K (vibrations below 60 cm^-1 counted as 60): 535.9 J/(mol K)
Rotational constants (GHz): 1.000, 0.363, 0.328

30
C=C[C@H](CC(C)=O)S/C=C/N(C)C
H -0.039 -2.828 -1.121
H -1.630 -0.745 1.450
H 1.645 3.345 0.982
C 1.766 3.594 -0.078
H 0.278 -4.505 2.337
H 1.880 1.353 -1.301
C 0.674 -1.577 0.484
C -2.230 -1.120 0.633
H -3.303 -1.032 0.728
H 1.756 4.677 -0.182
H 0.592 -0.544 0.818
H -1.252 3.312 -1.497
H 2.733 3.224 -0.411
C -0.610 3.517 -0.643
C -0.142 0.830 -1.512
C -1.693 -1.683 -0.450
C 0.854 1.695 -1.230
O 0.353 -2.036 2.798
H -0.679 -4.132 0.889
H -1.185 1.103 -1.436
N 0.722 3.020 -0.902
H -2.340 -2.036 -1.245
H 1.709 -1.741 0.171
H 1.065 -4.311 0.746
C -0.227 -1.830 -0.717
H -1.057 3.057 0.246
C 0.268 -3.957 1.400
H -0.562 4.593 -0.495
C 0.415 -2.482 1.674
S 0.241 -0.760 -2.136

C=C[C@H](CC(C)=O)S/C=C\O, C8H12O2S

Frequencies (harmonic, cm-1): 42, 69, 77, 118, 122, 129, 159, 174, 230, 266, 294, 338, 391, 423, 514, 553, 602, 626, 652, 722, 749, 761, 808, 828, 920, 936, 940, 984, 998, 1020, 1048, 1065, 1108, 1152, 1166, 1243, 1256, 1264, 1309, 1319, 1343, 1388, 1398, 1408, 1461, 1469, 1482, 1496, 1654, 1687, 1761, 3042, 3046, 3049, 3108, 3111, 3143, 3159, 3168, 3175, 3199, 3238, 3514
Zero-point energy: 117.0 kcal/mol
Entropy at 298.15 K (vibrations below 60 cm^-1 counted as 60): 467.7 J/(mol K)
Rotational constants (GHz): 0.976, 0.916, 0.558

23
C=C[C@H](CC(C)=O)S/C=C\O
C -2.553 1.695 -0.221
C 2.143 1.310 2.035
O -2.039 -0.251 -1.479
H 2.576 -1.882 -0.792
C 1.565 0.357 1.305
H -3.141 1.599 0.692
C 1.586 -1.618 -1.130
H -3.202 1.933 -1.057
H 1.784 -0.687 1.496
H -0.864 -1.624 -1.847
S 1.232 0.077 -1.417
H 2.842 1.066 2.821
H 0.480 1.706 0.083
H 1.937 2.357 1.858
H -1.080 0.319 1.526
H -0.679 -1.092 0.525
O -0.524 -2.540 -1.856
C -1.822 0.409 -0.481
C 0.734 -2.616 -1.423
C -0.779 -0.006 0.528
H 1.059 -3.643 -1.313
C 0.588 0.625 0.207
H -1.841 2.504 -0.058

C=C[C@H](CC(C)=O)S/C=C/S(C)(=O)=O, C9H14O3S2

Frequencies (harmonic, cm-1): 22, 24, 38, 53, 71, 82, 93, 138, 144, 193, 200, 210, 229, 287, 303, 306, 324, 329, 370, 439, 464, 491, 508, 528, 594, 658, 748, 778, 787, 823, 832, 855, 876, 930, 954, 972, 976, 978, 983, 1012, 1038, 1103, 1150, 1166, 1177, 1206, 1225, 1254, 1294, 1315, 1331, 1352, 1375, 1379, 1402, 1460, 1461, 1463, 1466, 1473, 1486, 1617, 1688, 1780, 3024, 3043, 3060, 3077, 3100, 3113, 3146, 3155, 3162, 3164, 3166, 3177, 3198, 3246
Zero-point energy: 137.4 kcal/mol
Entropy at 298.15 K (vibrations below 60 cm^-1 counted as 60): 559.0 J/(mol K)
Rotational constants (GHz): 1.439, 0.198, 0.189

28
C=C[C@H](CC(C)=O)S/C=C/S(C)(=O)=O
H 4.080 -0.547 4.332
C 1.797 -1.732 1.675
H 0.082 1.034 -0.945
C -1.808 1.415 0.809
O 2.114 -2.541 4.102
H -3.578 0.870 -3.676
C -1.633 1.323 -2.959
H -2.762 2.179 -4.557
C 3.813 -0.764 3.300
C -1.123 0.010 -2.387
C -2.625 1.213 -4.083
S 0.391 -1.328 -0.615
C -1.688 0.347 0.023
H -2.300 0.472 -4.812
H 2.274 -2.625 1.295
H 3.873 0.132 2.690
H -2.401 -0.469 0.087
S 2.139 -1.328 3.339
H -1.912 -0.743 -2.419
O 1.314 -0.216 3.715
O -1.244 2.388 -2.537
C -0.587 0.176 -0.971
C 0.921 -0.984 0.997
H 0.472 -0.124 1.484
H -1.101 2.232 0.751
H 4.445 -1.556 2.908
H -2.619 1.503 1.517
H -0.333 -0.337 -3.061

C=C[C@H](CC(C)=O)S/C=C\S(C)(=O)=O, C9H14O3S2

Frequencies (harmonic, cm-1): 18, 33, 45, 47, 70, 76, 102, 122, 132, 205, 215, 222, 239, 275, 304, 313, 342, 371, 398, 466, 474, 488, 529, 590, 611, 664, 666, 700, 782, 786, 824, 855, 875, 932, 943, 949, 976, 976, 979, 1014, 1039, 1104, 1151, 1166, 1175, 1184, 1222, 1254, 1315, 1330, 1343, 1351, 1376, 1380, 1402, 1458, 1460, 1461, 1465, 1473, 1486, 1599, 1687, 1779, 3025, 3043, 3056, 3073, 3092, 3113, 3142, 3152, 3160, 3161, 3166, 3172, 3212, 3243
Zero-point energy: 137.4 kcal/mol
Entropy at 298.15 K (vibrations below 60 cm^-1 counted as 60): 556.4 J/(mol K)
Rotational constants (GHz): 1.410, 0.217, 0.203

28
C=C[C@H](CC(C)=O)S/C=C\S(C)(=O)=O
H 0.345 1.747 0.629
H 1.600 -3.255 -3.358
C 1.212 0.119 -1.558
C 0.778 -0.154 1.491
H 1.929 0.572 -0.883
H 2.265 1.254 1.976
H 0.437 -1.180 1.582
H -2.554 0.681 4.046
O -0.523 2.540 2.820
O -0.691 -0.644 -3.759
S 0.638 -1.170 -3.891
O 1.314 -1.138 -5.153
C 0.594 -2.846 -3.335
H 0.177 -2.867 -2.331
C 1.925 0.230 2.049
C -2.611 1.647 3.542
H 2.535 -0.464 2.609
C -1.439 1.779 2.608
C 1.663 -0.379 -2.717
S -0.422 0.124 -0.973
H 2.706 -0.314 -2.991
H -1.906 -0.066 1.610
H -0.052 -3.378 -4.029
C -0.111 0.761 0.714
H -2.185 1.385 0.672
H -2.593 2.442 4.280
C -1.481 0.910 1.364
H -3.548 1.666 2.986

C=C[C@H](CC)S/C=C/C(N)=O, C8H13NOS

Frequencies (harmonic, cm-1): 25, 37, 58, 96, 102, 118, 174, 201, 218, 225, 245, 280, 310, 316, 391, 467, 475, 544, 619, 651, 709, 781, 799, 835, 871, 900, 925, 943, 960, 969, 1015, 1034, 1085, 1092, 1132, 1183, 1216, 1240, 1283, 1296, 1317, 1344, 1374, 1385, 1419, 1462, 1497, 1506, 1513, 1626, 1642, 1686, 1750, 3036, 3042, 3058, 3081, 3118, 3127, 3144, 3153, 3170, 3173, 3240, 3610, 3748
Zero-point energy: 124.4 kcal/mol
Entropy at 298.15 K (vibrations below 60 cm^-1 counted as 60): 488.5 J/(mol K)
Rotational constants (GHz): 2.136, 0.397, 0.348

24
C=C[C@H](CC)S/C=C/C(N)=O
H 1.847 -0.871 1.619
C -0.578 1.392 0.044
C 2.171 -0.851 0.586
H 1.646 -1.016 -1.441
H 3.217 -0.659 0.397
C -0.620 -2.582 -0.911
C -0.146 -1.308 -0.212
N -0.985 4.936 0.632
C -1.043 2.643 -0.055
H -0.553 5.696 1.124
C 1.310 -1.050 -0.410
C -0.468 3.688 0.822
O 0.384 3.466 1.665
H 1.111 -3.790 -0.419
H -0.213 -3.930 0.733
S -1.138 0.060 -0.909
H -0.390 -2.502 -1.976
H 0.211 1.191 0.761
H -1.564 5.141 -0.159
H -0.326 -4.722 -0.838
H -1.823 2.909 -0.757
H -1.705 -2.647 -0.825
H -0.373 -1.368 0.854
C 0.027 -3.829 -0.326